Calculated binding of pairs of molecules (isolated molecules, best geometry found, against the relaxed molecules far apart, from a machine-learned potential, ±0.1 kcal/mol)

{"pair": "O=C1OC[C@@H]1O with fluoroform, FC(F)F", "binding_energy_kcal_per_mol": 6.0, "closest_contact": "H···F 2.14 Å"}